Acidities (calculated, gas phase, 298.15 K, from a machine-learned potential, ±3 kJ/mol):

**OCc1cccc(C=CCBr)c1**

| ion formed | atom | deprotonation enthalpy (kJ/mol) |
| --- | --- | --- |
| [O-]Cc1cccc(C=CCBr)c1 | O | 1525.6 |

**OCc1cccc(C=CCC(F)(F)F)c1**

| ion formed | atom | deprotonation enthalpy (kJ/mol) |
| --- | --- | --- |
| [O-]Cc1cccc(C=CCC(F)(F)F)c1 | O | 1526.0 |

**OCc1cccc(C=CCCc2ccccc2)c1**

| ion formed | atom | deprotonation enthalpy (kJ/mol) |
| --- | --- | --- |
| [O-]Cc1cccc(C=CCCc2ccccc2)c1 | O | 1532.9 |